## Computed conformers of C=C/C=C(/Cc1ccccc1)C(=O)B(O)O (gas phase, atoms numbered as in the SMILES, hydrogens last, machine-learned potential, ±0.4 kJ/mol)

conformer: shape, energy above the lowest (kJ/mol)
1: C1-C2-C3-C4 180°; C3-C4-C5-C6 127°; C4-C5-C6-C7 138°; C3-C4-C12-O13 -33°; C4-C12-B14-O15 173°; hydrogen bond O15-H···O13 2.18 Å, 0.0
2: C1-C2-C3-C4 -179°; C3-C4-C5-C6 -115°; C4-C5-C6-C7 -104°; C3-C4-C12-O13 -136°; C4-C12-B14-O15 -121°, 11.8
3: C1-C2-C3-C4 178°; C3-C4-C5-C6 -70°; C4-C5-C6-C7 108°; C3-C4-C12-O13 144°; C4-C12-B14-O15 -11°; hydrogen bond O16-H···O13 2.23 Å, 13.9
4: C1-C2-C3-C4 -178°; C3-C4-C5-C6 93°; C4-C5-C6-C7 -70°; C3-C4-C12-O13 -148°; C4-C12-B14-O15 12°; hydrogen bond O16-H···O13 2.22 Å, 15.8